Bond dissociation enthalpies (computed, isolated molecules, 298.15 K, from a machine-learned potential, ±0.02 eV)

CC(CN)C1CC1:

| bond | radicals formed | bond dissociation enthalpy (eV) |
| --- | --- | --- |
| C-C | C[CH]C1CC1 + [CH2]N | 3.449 |
| C-N | [CH2]C(C)C1CC1 + amino radical ([NH2]) | 3.726 |
| C-C | methyl radical ([CH3]) + NC[CH]C1CC1 | 3.782 |
| C-H | CC([CH]N)C1CC1 + hydrogen atom ([H]) | 4.017 |
| C-H | C[C](CN)C1CC1 + hydrogen atom ([H]) | 4.177 |
| C-C | C[CH]CN + [CH]1CC1 | 4.252 |
| N-H | CC(C[NH])C1CC1 + hydrogen atom ([H]) | 4.310 |
| C-H | [CH2]C(CN)C1CC1 + hydrogen atom ([H]) | 4.408 |
| C-H | CC(CN)[C]1CC1 + hydrogen atom ([H]) | 4.608 |
| C-H | CC(CN)C1[CH]C1 + hydrogen atom ([H]) | 4.720 |

ON1CCOC(Cl)C1:

| bond | radicals formed | bond dissociation enthalpy (eV) |
| --- | --- | --- |
| N-O | hydroxyl radical ([OH]) + ClC1C[N]CCO1 | 2.736 |
| O-H | [O]N1CCOC(Cl)C1 + hydrogen atom ([H]) | 3.301 |
| C-Cl | ON1C[CH]OCC1 + chlorine atom ([Cl]) | 3.636 |
| C-H | ON1[CH]C(Cl)OCC1 + hydrogen atom ([H]) | 4.039 |
| C-H | ON1[CH]COC(Cl)C1 + hydrogen atom ([H]) | 4.172 |
| C-H | ON1CCO[C](Cl)C1 + hydrogen atom ([H]) | 4.196 |
| C-H | ON1C[CH]OC(Cl)C1 + hydrogen atom ([H]) | 4.291 |

CCC(C)CCC1CC1:

| bond | radicals formed | bond dissociation enthalpy (eV) |
| --- | --- | --- |
| C-C | [CH2]C(C)CC + [CH2]C1CC1 | 3.718 |
| C-C | ethyl radical ([CH2]C) + C[CH]CCC1CC1 | 3.738 |
| C-C | C[CH]CC + [CH2]CC1CC1 | 3.758 |
| C-C | CC[CH]CCC1CC1 + methyl radical ([CH3]) | 3.791 |
| C-C | methyl radical ([CH3]) + [CH2]C(C)CCC1CC1 | 3.854 |
| C-H | CCC(C)C[CH]C1CC1 + hydrogen atom ([H]) | 4.176 |
| C-H | CC[C](C)CCC1CC1 + hydrogen atom ([H]) | 4.196 |
| C-C | [CH2]CC(C)CC + [CH]1CC1 | 4.248 |
| C-H | C[CH]C(C)CCC1CC1 + hydrogen atom ([H]) | 4.267 |
| C-H | CCC(C)[CH]CC1CC1 + hydrogen atom ([H]) | 4.300 |
| C-H | [CH2]CC(C)CCC1CC1 + hydrogen atom ([H]) | 4.370 |
| C-H | [CH2]C(CC)CCC1CC1 + hydrogen atom ([H]) | 4.385 |
| C-H | CCC(C)CC[C]1CC1 + hydrogen atom ([H]) | 4.589 |
| C-H | CCC(C)CCC1[CH]C1 + hydrogen atom ([H]) | 4.709 |

CCCNC(=O)CBr:

| bond | radicals formed | bond dissociation enthalpy (eV) |
| --- | --- | --- |
| C-Br | [CH2]C(=O)NCCC + bromine atom ([Br]) | 2.894 |
| C-C | ethyl radical ([CH2]C) + [CH2]NC(=O)CBr | 3.606 |
| C-C | CCCN[C]=O + [CH2]Br | 3.764 |
| C-C | methyl radical ([CH3]) + [CH2]CNC(=O)CBr | 3.926 |
| C-H | CC[CH]NC(=O)CBr + hydrogen atom ([H]) | 4.057 |
| C-H | CCCNC(=O)[CH]Br + hydrogen atom ([H]) | 4.099 |
| C-N | CCC[NH] + O=[C]CBr | 4.248 |
| C-N | [CH2]CC + [NH]C(=O)CBr | 4.287 |
| C-H | C[CH]CNC(=O)CBr + hydrogen atom ([H]) | 4.309 |
| C-H | [CH2]CCNC(=O)CBr + hydrogen atom ([H]) | 4.405 |
| N-H | CCC[N]C(=O)CBr + hydrogen atom ([H]) | 4.755 |

FC(F)COCOCS:

| bond | radicals formed | bond dissociation enthalpy (eV) |
| --- | --- | --- |
| C-S | [CH2]OCOCC(F)F + sulfanyl radical ([SH]) | 3.171 |
| C-O | [O]COCC(F)F + [CH2]S | 3.448 |
| C-O | [CH2]C(F)F + [O]COCS | 3.672 |
| S-H | FC(F)COCOC[S] + hydrogen atom ([H]) | 3.776 |
| C-O | [CH2]OCC(F)F + [O]CS | 3.880 |
| C-O | [O]CC(F)F + [CH2]OCS | 3.912 |
| C-C | F[CH]F + [CH2]OCOCS | 3.952 |
| C-H | FC(F)COCO[CH]S + hydrogen atom ([H]) | 4.137 |
| C-H | FC(F)[CH]OCOCS + hydrogen atom ([H]) | 4.174 |
| C-H | FC(F)CO[CH]OCS + hydrogen atom ([H]) | 4.347 |
| C-H | F[C](F)COCOCS + hydrogen atom ([H]) | 4.454 |
| C-F | fluorine atom ([F]) + F[CH]COCOCS | 5.225 |

C#CCC(C)(C)C#C:

| bond | radicals formed | bond dissociation enthalpy (eV) |
| --- | --- | --- |
| C-C | C#C[CH2] + C#C[C](C)C | 2.853 |
| C-C | C#CC[C](C)C#C + methyl radical ([CH3]) | 3.401 |
| C-H | C#C[CH]C(C)(C)C#C + hydrogen atom ([H]) | 3.937 |
| C-H | C#CCC([CH2])(C)C#C + hydrogen atom ([H]) | 4.480 |
| C-C | C#CC[C](C)C + [C]#C | 5.329 |
| C-C | [C]#C + C#CC([CH2])(C)C | 5.501 |
| C-H | [C]#CC(C)(C)CC#C + hydrogen atom ([H]) | 5.775 |
| C-H | [C]#CCC(C)(C)C#C + hydrogen atom ([H]) | 5.781 |

C1CCCOCCC1:

| bond | radicals formed | bond dissociation enthalpy (eV) |
| --- | --- | --- |
| C-H | [CH]1CCCCCCO1 + hydrogen atom ([H]) | 4.034 |
| C-H | [CH]1CCCOCCC1 + hydrogen atom ([H]) | 4.103 |
| C-H | [CH]1CCCCCOC1 + hydrogen atom ([H]) | 4.111 |
| C-H | [CH]1CCCCOCC1 + hydrogen atom ([H]) | 4.152 |

CC(=CCC#N)C(C)C:

| bond | radicals formed | bond dissociation enthalpy (eV) |
| --- | --- | --- |
| C-C | C[CH]C(C)=CCC#N + methyl radical ([CH3]) | 3.225 |
| C-H | CC(=C[CH]C#N)C(C)C + hydrogen atom ([H]) | 3.426 |
| C-H | C[C](C)C(C)=CCC#N + hydrogen atom ([H]) | 3.718 |
| C-H | [CH2]C(=CCC#N)C(C)C + hydrogen atom ([H]) | 3.867 |
| C-C | [CH]=C(C)C(C)C + [CH2]C#N | 4.032 |
| C-C | C[C]=CCC#N + isopropyl radical (C[CH]C) | 4.134 |
| C-C | methyl radical ([CH3]) + CC(C)[C]=CCC#N | 4.239 |
| C-H | [CH2]C(C)C(C)=CCC#N + hydrogen atom ([H]) | 4.395 |
| C-C | [CH2]C=C(C)C(C)C + [C]#N | 4.526 |
| C-H | CC(=[C]CC#N)C(C)C + hydrogen atom ([H]) | 4.778 |